**Proton affinities of CP(C)C(Cl)COC(F)(F)F, computed (gas phase, 298.15 K, from a machine-learned potential, ±0.02 eV)**

{"ion_formed": "C[PH+](C)C(Cl)COC(F)(F)F", "atom": "P", "proton_affinity_ev": 9.495}